Computed bond lengths and angles of CO/C(CN)=N/C[SiH3] (gas phase, atoms numbered as in the SMILES, hydrogens last)

bond	length (Å)
C1-O2	1.426
O2-C3	1.348
C3-C4	1.519
C4-N5	1.450
C3=N6	1.268
N6-C7	1.455
C7-Si8	1.881

angle	value (degrees)
C1-O2-C3	115.3
O2-C3-C4	112.1
O2-C3-N6	120.6
C4-C3-N6	127.4
C3-C4-N5	117.4
C3-N6-C7	118.8
N6-C7-Si8	109.0